# Acidities, calculated (isolated molecules, 298.15 K, machine-learned potential, ±2 kJ/mol)

## COCC(=O)CC(=O)O

ion formed,atom,deprotonation enthalpy (kJ/mol)
COCC(=O)[CH-]C(=O)O,C,1381
COCC(=O)CC(=O)[O-],O,1399

## N#CCOC(=O)C(O)S

ion formed,atom,deprotonation enthalpy (kJ/mol)
N#CCOC(=O)C(O)[S-],S,1381
N#CCOC(=O)[C-](O)S,C,1459
N#C[CH-]OC(=O)C(O)S,C,1487